**Heats of reaction (computed, gas phase, 298.15 K, ±3 kJ/mol)**

{"reaction": "CCC(=O)CC(=O)C(F)F + water, O = CCC(=O)CC(O)(O)C(F)F", "type": "hydration of the carbonyl group", "delta_h_kj_per_mol": -57.4, "delta_g_kj_per_mol": -5.1}
{"reaction": "CCC(=O)CC(=O)C(F)F + hydrogen cyanide, C#N = CCC(=O)CC(O)(C#N)C(F)F", "type": "addition of hydrogen cyanide to the carbonyl group", "delta_h_kj_per_mol": -69.6, "delta_g_kj_per_mol": -19.5}
{"reaction": "CCC(=O)CC(=O)OC(C)=O + methanol, CO = CCC(O)(CC(=O)OC(C)=O)OC", "type": "addition of methanol to the carbonyl group", "delta_h_kj_per_mol": -43.2, "delta_g_kj_per_mol": 14.4}
{"reaction": "CCC(=O)CC(=O)OC(C)=O + methylamine, CN = CCC(CC(=O)OC(C)=O)=NC + water, O", "type": "imine formation with methylamine", "delta_h_kj_per_mol": -2.1, "delta_g_kj_per_mol": 5.2}
{"reaction": "CCC(=O)CC(N)=O + methane, C = acetamide, CC(N)=O + 2-butanone, CCC(C)=O", "type": "exchange of groups with methane", "delta_h_kj_per_mol": 14.1, "delta_g_kj_per_mol": -3.3}
{"reaction": "CCC(=O)CC(N)=O + water, O = CCC(=O)CC(=O)O + ammonia, N", "type": "hydrolysis of the C(=O)-N bond", "delta_h_kj_per_mol": 14.6, "delta_g_kj_per_mol": 14.5}
{"reaction": "CN(C)C(=O)CC(=O)CCl + water, O = CN(C)C(=O)CC(=O)CO + hydrogen chloride, Cl", "type": "exchange of chlorine for hydroxyl", "delta_h_kj_per_mol": 5.9, "delta_g_kj_per_mol": 12.0}
{"reaction": "CN(C)C(=O)CC(=O)CCl + chlorine, ClCl = CN(CCl)C(=O)CC(=O)CCl + hydrogen chloride, Cl", "type": "chlorination of a saturated carbon", "delta_h_kj_per_mol": -127.5, "delta_g_kj_per_mol": -122.1}
{"reaction": "CN(C)C(=O)CC(N)=O + methane, C = CCC(=O)N(C)C + formamide, NC=O", "type": "exchange of groups with methane", "delta_h_kj_per_mol": 42.7, "delta_g_kj_per_mol": 31.7}
{"reaction": "CN(C)C(=O)CC(N)=O + chlorine, ClCl = CN(C)C(=O)C(Cl)C(N)=O + hydrogen chloride, Cl", "type": "chlorination of a saturated carbon", "delta_h_kj_per_mol": -97.5, "delta_g_kj_per_mol": -93.9}
{"reaction": "COC(=O)C(=O)CC(=O)CCO + hydrogen, [H][H] = COC(=O)C(=O)CC(O)CCO", "type": "hydrogenation of the C=O bond", "delta_h_kj_per_mol": -50.4, "delta_g_kj_per_mol": -16.0}
{"reaction": "COC(=O)C(=O)CC(=O)CCO + methylamine, CN = CN=C(CCO)CC(=O)C(=O)OC + water, O", "type": "imine formation with methylamine", "delta_h_kj_per_mol": 0.8, "delta_g_kj_per_mol": 6.2}